A distorted molecule, calculated positions (Å) and forces (kJ/mol/Å, ±0.9). Atoms in the order of the SMILES, hydrogens last

# O[C@H](CC1CC1)[C@H](O)c1cccs1

Energy above the relaxed shape: 60.7 kJ/mol

{"atoms": ["O", "C", "C", "C", "C", "C", "C", "O", "C", "C", "C", "C", "S", "H", "H", "H", "H", "H", "H", "H", "H", "H", "H", "H", "H", "H", "H"],
 "positions": [[-1.376, 1.932, 0.062], [-0.785, 0.699, -0.367], [-0.211, 0.007, 0.875], [-1.293, -0.36, 1.85], [-0.862, -0.623, 3.297], [-1.661, 0.642, 2.946], [0.302, 1.142, -1.336], [-0.284, 1.875, -2.381], [1.026, -0.043, -1.924], [2.277, -0.494, -1.667], [2.634, -1.634, -2.371], [1.55, -2.169, -3.136], [0.218, -1.111, -2.997], [-1.943, 1.8, 0.758], [-1.517, 0.05, -0.846], [0.303, -0.955, 0.51], [0.588, 0.566, 1.372], [-2.118, -0.919, 1.476], [0.108, -0.513, 3.574], [-1.459, -1.414, 3.824], [-1.067, 1.57, 3.021], [-2.66, 0.725, 3.268], [1.058, 1.743, -0.788], [-0.893, 2.492, -1.941], [2.951, 0.056, -1.034], [3.565, -2.142, -2.334], [1.538, -2.977, -3.771]],
 "forces": [[169.8, 65.0, -289.4], [78.9, 78.1, 163.3], [48.6, -202.1, -113.0], [100.7, 97.8, 150.7], [-455.0, -74.7, -85.0], [202.4, -15.1, -20.9], [43.3, -72.1, -12.0], [-29.3, 52.5, 4.9], [-103.8, 16.2, -15.2], [65.4, 88.1, 32.6], [-189.5, -205.5, -154.2], [161.8, 304.4, 244.4], [-28.4, -7.9, -16.3], [-186.2, -67.4, 234.0], [-4.7, 0.7, -21.5], [-68.7, 113.1, 49.4], [-25.2, 30.7, -17.3], [-33.7, -50.8, -22.4], [251.0, 22.7, 53.5], [85.7, 82.7, -46.9], [-46.8, -52.4, -24.6], [-91.6, -3.4, 30.2], [-40.7, -16.6, -10.3], [20.9, -20.4, -26.0], [14.6, 3.1, 15.3], [61.9, -12.3, 11.1], [-1.3, -154.6, -114.6]]}